Geometry (computed, isolated molecules, Å, at the energy minimum)

24
C10H13F
H 1.63 -0.71 0.43
H -0.01 2.69 -1.17
H -0.39 2.86 0.54
C 3.78 -2.24 1.07
H 2.16 -3.69 0.84
C -0.78 3.02 -0.46
H -3.24 3.95 -1.10
H 4.46 -2.71 0.35
H 4.07 -2.55 2.07
C -2.04 0.81 -0.53
H -0.00 0.56 -0.05
C -2.05 2.26 -0.67
C 2.37 -2.63 0.79
H -0.94 4.08 -0.60
H -0.16 -3.25 0.26
H -1.97 -1.83 -0.28
H -4.11 2.32 -1.13
C 1.39 -1.77 0.48
C -1.00 -1.37 -0.10
C -3.20 2.88 -0.98
C -0.95 0.07 -0.22
H -2.98 0.30 -0.70
F 3.95 -0.87 0.98
C 0.03 -2.19 0.21

Structure: C=C(C)/C=C/C=C\C=C\CF

17
C4H9ClO2S
C -1.85 -0.79 -0.82
O -1.38 -2.11 -0.69
H -1.32 1.05 -1.78
S 1.31 -0.43 0.40
H 2.61 1.43 1.17
C -0.80 0.20 -1.33
Cl 1.11 2.08 -1.03
H -0.41 1.22 0.55
C 2.05 0.63 1.64
O 0.47 -1.38 1.19
H -0.76 -2.13 0.06
H 1.26 1.01 2.28
H 2.71 -0.02 2.21
H -2.65 -0.83 -1.55
H -0.22 -0.28 -2.12
H -2.27 -0.43 0.12
C 0.13 0.79 -0.29

Structure: C[S@@](=O)[C@@H](Cl)CCO

37
C14H17N5O
N 0.26 -2.71 -2.85
N 1.14 1.92 -1.48
C 3.19 1.55 -0.32
H -2.69 -1.21 1.35
H 1.31 3.10 -3.16
H 0.73 -0.61 2.71
C -0.34 -0.77 2.51
H 1.17 -2.57 -3.25
H -2.20 0.23 2.98
C -1.12 0.41 3.08
N -0.11 -2.09 -1.74
H -0.44 0.28 -0.80
H -1.34 2.54 2.75
H -0.72 2.47 0.32
N -0.64 -3.49 -3.42
H 4.88 2.51 -1.21
N 3.17 2.90 -2.30
C 1.81 1.37 -0.48
C -1.69 -3.38 -2.62
C -1.89 -1.42 0.64
C -0.52 -0.92 0.99
C 3.82 2.33 -1.27
H -0.92 0.50 4.14
H -0.62 -1.70 3.00
H 3.72 1.09 0.50
C -1.37 -2.50 -1.56
C -1.00 1.57 0.85
O 1.19 0.61 0.42
H -3.27 -2.41 -0.57
H -2.06 1.39 0.66
C -2.23 -2.10 -0.46
C -0.23 0.39 0.26
C 1.87 2.65 -2.34
H 0.21 -1.64 0.61
H 0.29 1.94 2.53
H -2.60 -3.91 -2.82
C -0.76 1.70 2.35

Structure: C(=C/[C@@H]1CCCC[C@H]1Oc1ccncn1)/c1cn[nH]n1

37
C14H17N5O
H 0.86 -0.63 -3.06
H 2.43 -0.71 0.57
H 0.48 -2.75 -1.83
C 0.61 -1.23 -0.33
C -3.03 -2.98 -0.46
H 0.60 -0.07 2.16
H 1.20 1.31 -1.34
H -4.96 -0.64 -1.55
C 2.05 0.74 -0.95
C 0.14 2.55 2.58
C 1.71 -1.13 -2.59
N -0.60 4.10 3.76
C -0.40 2.04 3.77
N -0.87 3.04 4.50
N -1.81 -2.43 -0.43
C -2.85 -0.45 -1.24
H 1.09 2.55 0.65
C 0.77 1.89 1.44
C -4.05 -1.13 -1.23
H -0.84 5.03 4.06
H 3.00 0.58 -2.87
H 0.30 -1.89 0.48
H -0.48 1.02 4.12
H 2.18 -1.73 -3.37
N -4.16 -2.41 -0.84
C 1.56 -0.15 0.19
H 3.58 -0.58 -1.68
H -2.77 0.58 -1.55
C 1.22 -2.03 -1.47
H 2.06 -2.60 -1.06
C -1.73 -1.17 -0.81
H 2.76 1.47 -0.56
N -0.00 3.88 2.60
O -0.56 -0.52 -0.80
C 0.94 0.57 1.35
H -3.09 -4.02 -0.15
C 2.68 -0.08 -2.06

Structure: C(=C\[C@@H]1CCCC[C@@H]1Oc1ccncn1)/c1cn[nH]n1

37
C14H17N5O
C -0.01 1.98 1.87
N -0.12 -4.54 3.11
C -0.38 -1.72 -4.27
H 1.69 -5.41 3.44
H -1.38 -3.00 2.48
C 0.50 0.89 0.92
H -0.22 4.52 -0.47
C -2.07 -0.36 -3.69
H 0.02 -2.46 -4.95
H 1.35 -1.67 -2.98
H 2.18 -1.16 1.62
H 1.18 2.59 -1.17
H -3.06 0.03 -3.88
N 1.84 -3.53 2.66
N -1.45 0.14 -2.61
C -0.37 -3.34 2.62
H 1.59 0.99 0.80
H -1.21 0.88 -0.39
H -0.84 -0.70 1.63
C 1.14 -1.38 1.78
C 0.23 3.38 1.31
C 0.21 -0.47 1.47
C 0.10 2.46 -1.01
C 0.85 -2.69 2.33
H -0.38 2.54 -1.99
C -0.24 -0.33 -2.37
C -0.14 1.08 -0.45
H -0.17 4.12 2.01
H -1.08 1.83 2.03
O 0.46 0.09 -1.31
C -0.42 3.53 -0.06
H 1.30 3.56 1.23
C 0.36 -1.29 -3.19
N 1.20 -4.60 3.12
N -1.61 -1.26 -4.54
H 0.48 1.86 2.84
H -1.50 3.44 0.04

Structure: C(=C\[C@@H]1CCCC[C@H]1Oc1ccncn1)/c1cn[nH]n1

24
C9H11NO2S
C -1.59 0.98 1.92
H -1.12 1.96 1.95
H -1.32 -0.62 -2.69
H -0.65 -1.02 -0.52
C -0.67 -1.44 -2.98
S 1.05 -0.95 -2.94
H 3.23 0.33 -1.74
C -0.58 -0.16 2.02
H -1.11 -1.10 1.93
H -0.88 -1.71 -4.01
O -2.26 1.90 -0.12
C 0.51 -0.06 0.99
C 1.72 0.56 1.29
C 2.47 0.22 -0.97
C 2.70 0.68 0.31
H -2.37 0.89 2.67
H 1.90 0.93 2.29
H -0.15 -0.11 3.02
C 0.29 -0.54 -0.30
C 1.26 -0.40 -1.29
H -0.86 -2.31 -2.35
H 3.64 1.16 0.55
N -2.31 0.92 0.60
O -2.89 -0.12 0.34

Structure: CSc1cccc(CC[N+](=O)[O-])c1